**Effects of one substituent (computed, gas phase, 298.15 K, ±0.5 kcal/mol)**

Addition of methanol to the carbonyl group with CO:

substituent: molecule; product; reaction enthalpy (kcal/mol)
bromo: O=C(CBr)c1ccccc1; COC(O)(CBr)c1ccccc1; -10.8
aminomethyl: NCCC(=O)c1ccccc1; COC(O)(CCN)c1ccccc1; -10.3
acetoxy: CC(=O)OCC(=O)c1ccccc1; COC(O)(COC(C)=O)c1ccccc1; -10.3
ethynyl: C#CCC(=O)c1ccccc1; C#CCC(O)(OC)c1ccccc1; -10.0
phenyl: O=C(Cc1ccccc1)c1ccccc1; COC(O)(Cc1ccccc1)c1ccccc1; -9.3
trifluoromethyl: O=C(CC(F)(F)F)c1ccccc1; COC(O)(CC(F)(F)F)c1ccccc1; -9.0
methyl: CCC(=O)c1ccccc1; CCC(O)(OC)c1ccccc1; -7.3
ethyl: CCCC(=O)c1ccccc1; CCCC(O)(OC)c1ccccc1; -6.7

Bond dissociation enthalpy:

substituent: molecule; product; bond dissociation enthalpy (kcal/mol)
phenyl: CC(C)(C)CNC(=O)OCc1ccccc1; CC(C)(C)CNC([O])=O + [CH2]c1ccccc1; 76.7
mercapto: CC(C)(C)CNC(=O)OCS; CC(C)(C)CNC([O])=O + [CH2]S; 83.4
dimethylamino: CN(C)COC(=O)NCC(C)(C)C; [CH2]N(C)C + CC(C)(C)CNC([O])=O; 85.5
chloro: CC(C)(C)CNC(=O)OCCl; CC(C)(C)CNC([O])=O + [CH2]Cl; 86.9
amino: CC(C)(C)CNC(=O)OCN; CC(C)(C)CNC([O])=O + [CH2]N; 88.7
methyl: CCOC(=O)NCC(C)(C)C; [CH2]C + CC(C)(C)CNC([O])=O; 89.1
hydroxy: CC(C)(C)CNC(=O)OCO; CC(C)(C)CNC([O])=O + [CH2]O; 93.7
fluoro: CC(C)(C)CNC(=O)OCF; CC(C)(C)CNC([O])=O + [CH2]F; 94.7

Deprotonation enthalpy:

substituent: molecule; product; deprotonation enthalpy (kcal/mol)
acetamido: C=C(C)CC(NC(C)=O)OC(C)=O; C=C(C)CC(NC(C)=O)OC([CH2-])=O; 360.7
aminomethyl: C=C(C)CC(CN)OC(C)=O; C=C(C)CC(CN)OC([CH2-])=O; 366.4
2-furyl: C=C(C)CC(OC(C)=O)c1ccco1; C=C(C)CC(OC([CH2-])=O)c1ccco1; 367.0
4-methoxyphenyl: C=C(C)CC(OC(C)=O)c1ccc(OC)cc1; C=C(C)CC(OC([CH2-])=O)c1ccc(OC)cc1; 367.3
isopropyl: C=C(C)CC(OC(C)=O)C(C)C; C=C(C)CC(OC([CH2-])=O)C(C)C; 368.7
H: C=C(C)CCOC(C)=O; C=C(C)CCOC([CH2-])=O; 370.0
methyl: C=C(C)CC(C)OC(C)=O; C=C(C)CC(C)OC([CH2-])=O; 370.5